Calculated geometry and vibrations (gas phase, Å, at the energy minimum)

COC(=O)c1cccc(C(=O)CCO)c1, C11H12O4:

Vibrational wavenumbers, cm⁻¹: 36, 41, 56, 86, 109, 154, 160, 165, 188, 213, 253, 316, 334, 350, 419, 433, 446, 480, 517, 529, 588, 661, 690, 703, 765, 776, 838, 861, 892, 951, 960, 972, 1011, 1017, 1018, 1035, 1068, 1104, 1110, 1148, 1184, 1186, 1203, 1223, 1234, 1270, 1316, 1328, 1348, 1400, 1404, 1432, 1448, 1464, 1483, 1497, 1508, 1511, 1519, 1630, 1654, 1732, 1780, 3032, 3036, 3068, 3083, 3109, 3152, 3182, 3196, 3212, 3214, 3223, 3809
Zero-point energy: 565.4 kJ/mol
Entropy at 298.15 K (vibrations below 60 cm^-1 counted as 60): 504.5 J/(mol K)
Rotational constants (GHz): 1.263, 0.277, 0.231

27
COC(=O)c1cccc(C(=O)CCO)c1
C 0.3576 -3.5847 -2.3286
C -1.4288 1.0032 -1.4800
C 0.0392 0.0846 0.1956
C -1.5948 2.1460 -0.7129
C -0.9444 2.2662 0.5119
H 0.3762 -2.6359 -3.9903
C -0.4579 -1.2498 -1.8857
H 0.9327 -4.4034 -1.9013
H -1.0658 3.1534 1.1147
C 0.3777 -2.4018 -1.3770
C -0.1260 1.2345 0.9647
H -0.6709 -3.9285 -2.4651
H 0.6837 -0.6936 0.5776
O -0.9985 -1.3018 -2.9762
H 1.4039 -2.0522 -1.2386
O 1.3336 0.4423 2.6736
O 0.9551 -3.2795 -3.5718
H 0.7410 1.7524 4.8430
H -2.2299 2.9460 -1.0646
H -1.9226 0.8922 -2.4346
H 2.1109 2.5169 4.0214
O 0.3499 2.4435 2.9249
C 1.0364 2.5583 4.1769
H 0.7421 3.5195 4.5811
H 0.0100 -2.6976 -0.3910
C -0.6105 -0.0366 -1.0286
C 0.6002 1.3065 2.2609

NC(=O)[C@H](Cl)CCCF, C5H9ClFNO:

Vibrational wavenumbers, cm⁻¹: 37, 44, 79, 134, 157, 245, 278, 306, 308, 414, 421, 514, 540, 643, 702, 760, 794, 851, 898, 952, 1036, 1094, 1102, 1116, 1133, 1226, 1247, 1272, 1310, 1338, 1348, 1400, 1423, 1428, 1478, 1489, 1524, 1615, 1759, 3040, 3056, 3060, 3093, 3114, 3115, 3121, 3604, 3743
Zero-point energy: 379.0 kJ/mol
Entropy at 298.15 K (vibrations below 60 cm^-1 counted as 60): 421.4 J/(mol K)
Rotational constants (GHz): 1.860, 0.802, 0.639

18
NC(=O)[C@H](Cl)CCCF
H 0.7535 1.0663 -1.1203
H -0.2707 -1.6690 -0.2155
H 0.1099 1.8766 2.3725
C 0.0275 0.2528 -1.1301
N -0.7205 1.3190 2.3097
H -0.8613 -1.0553 -2.6013
C 0.6355 -0.4468 1.2420
H -0.5088 0.5827 -3.1949
F 1.0526 -0.6703 -3.0618
C 0.4755 -0.8728 -0.2102
C -0.1604 -0.2216 -2.5491
C -0.6884 0.0743 1.7972
H 1.4189 -1.2903 -0.5582
H 0.9113 -1.3029 1.8525
Cl 1.9977 0.7133 1.4169
H -1.5853 1.6445 2.7004
O -1.6586 -0.6580 1.7376
H -0.9284 0.6576 -0.7874

N[C@](O)(CC(F)(F)F)c1cccs1, C7H8F3NOS:

Vibrational wavenumbers, cm⁻¹: 32, 47, 84, 120, 186, 214, 264, 293, 315, 327, 359, 394, 408, 469, 482, 524, 544, 559, 585, 647, 672, 718, 767, 769, 826, 841, 863, 872, 902, 924, 935, 1034, 1055, 1095, 1117, 1163, 1181, 1241, 1256, 1268, 1299, 1324, 1376, 1388, 1439, 1468, 1488, 1577, 1668, 3090, 3150, 3217, 3232, 3253, 3520, 3613, 3837
Zero-point energy: 396.5 kJ/mol
Entropy at 298.15 K (vibrations below 60 cm^-1 counted as 60): 457.0 J/(mol K)
Rotational constants (GHz): 1.534, 0.387, 0.375

21
N[C@](O)(CC(F)(F)F)c1cccs1
O -1.0013 1.4621 -0.8445
C 0.5087 -0.3074 -0.8846
H -1.7624 -0.6730 0.4800
C -1.0253 -0.0936 1.0328
C 1.9938 -1.8916 -1.6988
C 1.0122 -1.9505 -2.6468
H -1.6102 1.9777 -0.3104
F -2.5981 -0.0645 2.7652
C -1.7796 0.7149 2.0572
N 0.8482 1.4412 0.7048
H 2.3308 -0.7373 0.1712
C 1.7001 -0.9462 -0.6785
H 0.4575 2.0857 1.3775
F -2.5441 1.6769 1.4981
H 1.3870 1.9656 0.0288
C -0.1698 0.6902 0.0187
F -0.9753 1.3363 2.9299
S -0.2599 -0.8548 -2.3194
H 2.8901 -2.4910 -1.7302
H -0.3851 -0.7798 1.5826
H 0.9825 -2.5607 -3.5336